**Computed interaction energies of N/C=C/CC=O and acetone (CC(C)=O), N···O (gas phase, molecules kept rigid in the shapes that they have in contact, zero with the same shapes far apart, ±0.004 eV)**

distance (Å): interaction energy (eV)
- 2.67: -0.261
- 2.87: -0.375
- 3.07: -0.402
- 3.27: -0.386
- 3.47: -0.352
- 3.77: -0.293
- 4.07: -0.237
- 4.57: -0.164
- 5.07: -0.113
- 6.07: -0.056
- 7.07: -0.030
- 9.07: -0.011